## Calculated bond strengths of CC(C)C(O)C(=O)OCCO (isolated molecules, 298.15 K, ±0.5 kcal/mol)

bond: radicals formed | bond dissociation enthalpy (kcal/mol)
O-H: CC(C)C([O])C(=O)OCCO + hydrogen atom, [H] | 109.4
O-H: CC(C)C(O)C(=O)OCC[O] + hydrogen atom, [H] | 106.1
C-H: [CH2]C(C)C(O)C(=O)OCCO + hydrogen atom, [H] | 101.2
C-O: CC(C)C(O)[C]=O + [O]CCO | 101.0
C-H: CC(C)C(O)C(=O)O[CH]CO + hydrogen atom, [H] | 100.3
C-H: C[C](C)C(O)C(=O)OCCO + hydrogen atom, [H] | 97.1
C-O: [CH2]COC(=O)C(O)C(C)C + hydroxyl radical, [OH] | 95.0
C-H: CC(C)C(O)C(=O)OC[CH]O + hydrogen atom, [H] | 93.0
C-O: CC(C)C(O)C([O])=O + [CH2]CO | 92.3
C-O: CC(C)[CH]C(=O)OCCO + hydroxyl radical, [OH] | 91.4
C-C: CC(C)[CH]O + O=[C]OCCO | 90.9
C-C: methyl radical, [CH3] + C[CH]C(O)C(=O)OCCO | 89.5
C-C: [CH2]OC(=O)C(O)C(C)C + [CH2]O | 87.2
C-H: CC(C)[C](O)C(=O)OCCO + hydrogen atom, [H] | 82.6
C-C: isopropyl radical, C[CH]C + O=C([CH]O)OCCO | 74.2